# Computed geometry (isolated molecules, Å, at the energy minimum)

41
C13H25NOS
C 0.395 -0.038 -0.567
H -0.779 -3.065 4.059
C 0.772 -0.449 1.864
H -1.564 4.022 -1.951
H 0.973 2.192 0.958
H 1.366 3.178 -1.002
N 1.063 -2.261 0.247
H 0.101 -0.528 -1.492
C -1.401 3.390 -1.077
H -0.758 -1.355 0.652
C -1.165 1.521 -2.676
H 1.813 -0.134 1.733
C -0.760 -2.362 3.230
H -0.946 -2.902 2.305
C -0.478 1.184 -0.280
O -0.403 -2.975 -1.318
C 0.594 -3.175 -0.644
H -0.565 0.692 -3.048
H 1.891 -4.438 -1.750
H 1.444 0.259 -0.661
C 0.295 -1.069 0.555
H -0.938 4.007 -0.308
H -1.270 2.243 -3.486
H -1.508 0.825 -0.150
C -0.075 0.777 2.188
H 2.169 -4.537 -0.003
H -1.107 0.461 2.361
C 1.408 -4.438 -0.775
H -1.532 -1.613 3.389
C -0.528 2.191 -1.456
H 0.734 -5.290 -0.737
H 1.497 1.891 -2.206
S 0.886 -1.626 3.242
H -2.377 3.063 -0.712
H 1.717 -2.573 0.947
H -0.686 2.637 1.319
C -0.043 1.799 1.052
H -2.158 1.138 -2.434
H 0.283 1.224 3.115
H 0.777 3.436 -2.640
C 0.862 2.698 -1.842
SMILES: CS[C@@H]1CC[C@@H](C(C)(C)C)C[C@H]1NC(C)=O

34
C11H19F3S
H 1.824 0.205 1.965
H 1.679 2.869 0.489
H 4.048 0.960 1.096
F 2.096 -2.131 1.390
F 0.902 -3.429 0.169
F -0.044 -2.111 1.581
C 3.279 0.566 0.432
H 0.859 2.459 1.998
H -1.856 -1.794 -0.026
C 1.895 0.783 1.040
H -0.040 -0.824 -2.289
H 3.504 -0.483 0.258
H 1.847 -1.261 -0.924
H 2.609 2.599 1.960
C -1.617 -1.147 -0.871
C 0.894 -1.140 -0.406
H -0.155 -2.483 -1.741
S -3.308 0.726 0.310
C 0.953 -2.193 0.689
H -0.819 0.104 1.528
C 1.742 2.261 1.394
C -4.368 0.591 -1.139
C -0.223 -1.448 -1.411
H -4.015 1.246 -1.934
H -5.361 0.913 -0.834
C -1.706 0.305 -0.425
H -2.353 -1.350 -1.650
C 0.782 0.323 0.080
H 3.360 1.099 -0.519
H 0.918 0.913 -0.837
H -0.695 1.706 0.823
C -0.626 0.643 0.598
H -1.574 0.956 -1.296
H -4.429 -0.432 -1.500
SMILES: CS[C@@H]1CC[C@H](C(F)(F)F)[C@H](C(C)C)C1

31
C9H18N2OS
H 1.729 3.697 -0.868
N 1.260 2.880 -1.217
H 0.476 -1.129 -1.037
H -0.110 0.975 -1.962
C 0.842 -0.253 -0.487
C 2.296 -0.040 -0.886
H 2.722 0.773 -0.293
H -2.156 1.484 -0.584
H 1.689 2.335 -1.951
C -0.668 -0.901 1.447
S -1.124 -2.508 0.718
H -1.352 1.100 1.688
C 0.754 -0.561 1.006
H -2.962 -3.839 1.357
N 2.420 0.326 -2.303
C -0.099 0.908 -0.873
H -2.645 -0.035 1.323
H -3.443 -2.138 1.312
H 3.396 0.348 -2.569
H -2.493 -2.762 2.683
C -2.655 -2.826 1.608
C -1.617 0.235 1.079
C 0.416 2.247 -0.358
H 1.987 -0.388 -2.877
H 1.427 -1.384 1.255
C -1.524 0.615 -0.395
H -0.678 -1.051 2.529
O 0.092 2.728 0.715
H 1.079 0.318 1.570
H -1.912 -0.208 -0.999
H 2.852 -0.948 -0.632
SMILES: CS[C@@H]1CC[C@@H](C(N)=O)[C@@H](CN)C1

31
C9H18N2OS
H -1.170 -1.957 -1.325
C 1.182 0.678 1.390
C 0.767 -1.721 0.674
H -1.207 0.810 -0.055
H 2.081 2.369 2.038
S -3.231 -1.396 -0.446
N 2.183 1.598 1.402
H -3.224 0.616 0.907
H -1.076 -1.189 1.620
H 1.212 -2.018 1.624
C 0.592 0.136 -1.015
C -0.756 -1.795 0.776
C 1.300 -0.345 0.267
H 0.710 2.271 -0.801
H 0.546 1.706 -2.458
H -4.714 -0.327 1.023
H 2.364 -0.441 0.043
H 2.735 1.711 0.564
N 2.507 1.593 -1.597
C -0.926 0.113 -0.849
H -3.278 -0.848 1.916
C -1.420 -1.285 -0.496
C 1.045 1.506 -1.504
H 2.774 2.473 -2.020
H 0.853 -0.595 -1.792
O 0.287 0.672 2.219
C -3.629 -0.389 0.995
H -1.065 -2.825 0.960
H 1.111 -2.439 -0.078
H -1.407 0.450 -1.769
H 2.855 0.869 -2.213
SMILES: CS[C@@H]1CC[C@H](C(N)=O)[C@H](CN)C1

35
C11H21NOS
H -0.805 3.047 1.355
N -2.764 -0.304 2.297
H -0.362 -1.867 -2.514
H 2.329 1.604 -2.886
C -0.264 -3.046 0.017
O -2.930 1.611 1.127
H 1.310 -1.281 -2.491
H -1.296 -3.003 -0.336
H 3.767 2.057 -1.957
H -0.332 -1.182 1.934
C 2.684 1.970 -1.923
H -1.282 1.888 -0.738
S 2.293 0.795 -0.617
C -0.716 0.954 1.853
H 0.334 0.557 -1.925
H -3.765 -0.356 2.348
C 0.539 -1.873 -0.542
H 2.260 2.951 -1.723
C 0.622 -2.005 -2.059
H 0.821 2.364 1.409
C 0.034 -0.306 1.400
H -0.281 -3.066 1.105
H -0.531 1.096 2.922
C -2.229 0.808 1.713
H 0.184 2.832 -0.918
H 1.087 -0.194 1.670
H 0.164 -3.991 -0.319
H 0.975 -3.000 -2.331
H 1.556 -1.924 -0.142
C -0.242 1.964 -0.413
C -0.074 -0.530 -0.110
C -0.207 2.176 1.095
C 0.485 0.693 -0.853
H -2.225 -0.870 2.923
H -1.142 -0.567 -0.372
SMILES: CS[C@@H]1CC[C@@H](C(N)=O)C[C@@H]1C(C)C

27
C9H13F3OS
F -0.294 -2.856 0.640
C -0.315 0.603 3.133
H -0.923 -0.126 -1.401
H 0.927 -0.846 -4.639
C -0.804 1.554 0.837
H -0.919 2.316 -1.184
H 1.119 -1.448 -0.839
H -0.455 -1.253 -3.609
H -0.928 2.523 1.318
H 0.313 -0.040 3.776
F -1.041 -1.897 2.416
C -0.677 -1.676 1.145
C 0.028 0.385 -1.237
C 0.586 -0.934 -3.610
F -1.783 -1.313 0.485
O -1.252 1.204 3.593
H -1.794 1.101 0.795
C 0.951 -0.476 -0.376
H 1.202 -1.672 -3.102
S 0.747 0.700 -2.869
H 1.921 0.025 -0.325
C 0.123 0.700 1.690
C -0.237 1.730 -0.569
H 1.251 -1.135 1.642
H 1.097 1.208 1.743
H 0.705 2.286 -0.515
C 0.451 -0.667 1.062
SMILES: CS[C@@H]1CC[C@@H](C=O)[C@@H](C(F)(F)F)C1